Bonds broken and formed, calculated (isolated molecules, 298.15 K, bond dissociation enthalpies in kJ/mol, ±2 kJ/mol)

CCC(=O)Nc1cccc(C(=O)OC)c1 + hydrogen chloride, Cl → COC(=O)c1cccc(NC(=O)C(C)Cl)c1 + hydrogen, [H][H]; broken C-H in CCC(=O)Nc1cccc(C(=O)OC)c1 388.8, Cl-H in hydrogen chloride, Cl 431.1; formed C-Cl in COC(=O)c1cccc(NC(=O)C(C)Cl)c1 324.2, H-H in hydrogen, [H][H] 435.4; ΔH 819.9 - 759.6 = 60.3 kJ/mol

CCCC(C)C#N + hydrogen peroxide, OO → CCCC(O)C#N + methanol, CO; broken C-C in CCCC(C)C#N 344.8, O-O in hydrogen peroxide, OO 209.5; formed C-O in CCCC(O)C#N 354.9, C-O in methanol, CO 384.1; ΔH 554.3 - 739.0 = -184.7 kJ/mol

COCNS(=O)(=O)CC(C)C + hydrogen chloride, Cl → COCNS(=O)(=O)CCl + propane, CCC; broken C-C in COCNS(=O)(=O)CC(C)C 377.4, Cl-H in hydrogen chloride, Cl 431.1; formed C-Cl in COCNS(=O)(=O)CCl 347.6, C-H in propane, CCC 411.8; ΔH 808.5 - 759.4 = 49.1 kJ/mol